# Acidities of N#Cc1ccc(-c2cc(=O)[nH]c(=O)[nH]2)cc1 (calculated, isolated molecules, 298.15 K, ±3 kJ/mol)

| ion formed | atom | deprotonation enthalpy (kJ/mol) |
| --- | --- | --- |
| N#Cc1ccc(-c2cc(=O)[nH]c(=O)[n-]2)cc1 | N | 1353 |
| N#Cc1ccc(-c2cc(=O)[n-]c(=O)[nH]2)cc1 | N | 1416 |